# Geometry and vibrations (calculated, gas phase, Å, at the energy minimum)

## COCOC(=O)/C=C/Cl, C5H7ClO3

16
COCOC(=O)/C=C/Cl C5H7ClO3
C -0.167 0.105 0.820
H 0.624 -1.284 2.919
H 0.717 -0.953 -1.640
C -0.434 -1.363 2.720
H -0.944 2.332 -1.283
O -0.923 0.674 -0.139
H 0.678 1.870 -0.637
C 1.005 -0.089 -2.240
H 1.916 0.343 -1.824
H -2.067 -0.801 1.493
O -0.038 0.875 -2.284
H 1.176 -0.404 -3.264
C -1.011 -0.729 1.701
C -0.250 1.522 -1.089
Cl -1.304 -2.357 3.808
O 1.023 0.257 0.939

Harmonic vibrations (cm^-1): 40, 70, 106, 135, 155, 192, 216, 301, 305, 414, 420, 596, 715, 720, 862, 865, 944, 966, 971, 993, 1132, 1164, 1186, 1224, 1255, 1284, 1330, 1350, 1445, 1482, 1499, 1514, 1520, 1663, 1779, 3031, 3074, 3102, 3158, 3170, 3222, 3226
Zero-point energy: 316 kJ/mol
Entropy at 298.15 K (vibrations below 60 cm^-1 counted as 60): 416.2 J/(mol K)
Rotational constants (GHz): 4.299, 0.489, 0.480

## COCOC(=O)/C=C\Cl, C5H7ClO3

16
COCOC(=O)/C=C\Cl C5H7ClO3
H -0.561 -2.278 -1.145
Cl -0.120 4.299 0.171
H -2.090 1.192 0.072
C -1.359 3.128 0.066
O 0.683 -2.353 0.515
H 1.438 -0.828 1.566
C 0.342 -2.775 -0.795
O -0.148 -0.235 0.376
H 1.162 -2.568 -1.489
H -2.334 3.558 -0.102
C 0.067 1.093 0.392
H 1.762 -0.753 -0.195
C -1.206 1.806 0.167
H 0.173 -3.845 -0.744
C 1.040 -1.031 0.576
O 1.151 1.590 0.568

Harmonic vibrations (cm^-1): 23, 57, 82, 113, 159, 174, 237, 313, 357, 402, 505, 551, 695, 736, 823, 837, 966, 970, 983, 1002, 1126, 1181, 1192, 1220, 1241, 1274, 1317, 1393, 1438, 1484, 1500, 1520, 1525, 1664, 1779, 3022, 3040, 3099, 3146, 3160, 3202, 3220
Zero-point energy: 315 kJ/mol
Entropy at 298.15 K (vibrations below 60 cm^-1 counted as 60): 418.3 J/(mol K)
Rotational constants (GHz): 4.914, 0.517, 0.486